# Calculated enthalpies of homolysis (gas phase, 298.15 K, some bonds left out, ±1.8 kJ/mol)

## OC1=CC1C1CC1

bond: radicals formed | enthalpy of homolysis (kJ/mol)
- C-O: hydroxyl radical, [OH] + [C]1=CC1C1CC1 | 434.9
- C-C: OC1=C[CH]1 + [CH]1CC1 | 399.9
- C-H: OC1=[C]C1C1CC1 + hydrogen atom, [H] | 461.0
- C-H: OC1=C[C]1C1CC1 + hydrogen atom, [H] | 401.0
- C-H: OC1=CC1[C]1CC1 + hydrogen atom, [H] | 434.0
- C-H: OC1=CC1C1[CH]C1 + hydrogen atom, [H] | 454.4

## OC1=CC1CF

- C-O: hydroxyl radical, [OH] + FCC1[C]=C1 | 447.1
- C-C: OC1=C[CH]1 + [CH2]F | 374.2
- C-F: [CH2]C1C=C1O + fluorine atom, [F] | 458.4
- C-H: OC1=[C]C1CF + hydrogen atom, [H] | 469.8
- C-H: OC1=C[C]1CF + hydrogen atom, [H] | 405.9
- C-H: OC1=CC1[CH]F + hydrogen atom, [H] | 411.3

## OC1=CC1c1ccccc1

- C-O: hydroxyl radical, [OH] + [C]1=CC1c1ccccc1 | 432.9
- C-C: OC1=C[CH]1 + phenyl radical, [c]1ccccc1 | 425.7
- C-H: OC1=[C]C1c1ccccc1 + hydrogen atom, [H] | 457.9
- C-H: OC1=C[C]1c1ccccc1 + hydrogen atom, [H] | 375.4
- C-H: OC1=CC1c1[c]cccc1 + hydrogen atom, [H] | 472.8
- C-H: OC1=CC1c1c[c]ccc1 + hydrogen atom, [H] | 469.8
- C-H: OC1=CC1c1cc[c]cc1 + hydrogen atom, [H] | 472.5